Calculated conformers of CO/C(Cc1ccco1)=N/Cc1ccccc1 (gas phase, atoms numbered as in the SMILES, hydrogens last, from a machine-learned potential, ±0.1 kcal/mol):

| conformer | shape | energy above the lowest (kcal/mol) |
| --- | --- | --- |
| 1 | C1-O2-C3-C4 -179°; O2-C3-C4-C5 113°; C3-C4-C5-C6 121°; C3-N10-C11-C12 100°; N10-C11-C12-C13 -3° | 0.00 |
| 2 | C1-O2-C3-C4 -178°; O2-C3-C4-C5 106°; C3-C4-C5-C6 -32°; C3-N10-C11-C12 103°; N10-C11-C12-C13 46° | 0.15 |
| 3 | C1-O2-C3-C4 -179°; O2-C3-C4-C5 98°; C3-C4-C5-C6 -1°; C3-N10-C11-C12 -88°; N10-C11-C12-C13 138° | 0.40 |
| 4 | C1-O2-C3-C4 -179°; O2-C3-C4-C5 96°; C3-C4-C5-C6 5°; C3-N10-C11-C12 -86°; N10-C11-C12-C13 154° | 0.44 |
| 5 | C1-O2-C3-C4 -178°; O2-C3-C4-C5 106°; C3-C4-C5-C6 128°; C3-N10-C11-C12 -77°; N10-C11-C12-C13 146° | 0.81 |